Calculated conformers (gas phase, atoms numbered as in the SMILES, hydrogens last, from a machine-learned potential, ±0.4 kJ/mol)

**CC(C)[C@H]1C[C@@H](CO)OC1=O**

{"conformer": "1", "shape": "C1-C2-C4-C5 66°; C5-C6-C7-O8 57°; C6-C7-O8-H25 62°", "energy_above_the_lowest_kj_per_mol": 0.0}
{"conformer": "2", "shape": "C1-C2-C4-C5 -58°; C5-C6-C7-O8 179°; C6-C7-O8-H25 -57°", "energy_above_the_lowest_kj_per_mol": 1.9}
{"conformer": "3", "shape": "C1-C2-C4-C5 172°; C5-C6-C7-O8 57°; C6-C7-O8-H25 62°", "energy_above_the_lowest_kj_per_mol": 2.1}
{"conformer": "4", "shape": "C1-C2-C4-C5 172°; C5-C6-C7-O8 179°; C6-C7-O8-H25 -58°", "energy_above_the_lowest_kj_per_mol": 4.0}
{"conformer": "5", "shape": "C1-C2-C4-C5 -58°; C5-C6-C7-O8 -63°; C6-C7-O8-H25 -175°", "energy_above_the_lowest_kj_per_mol": 9.0}

**CC(C)[C@H]1C[C@H](Cc2ccccc2)OC1=O**

{"conformer": "1", "shape": "C1-C2-C4-C5 65°; C5-C6-C7-C8 -51°; C6-C7-C8-C9 -79°", "energy_above_the_lowest_kj_per_mol": 0.0}
{"conformer": "2", "shape": "C1-C2-C4-C5 52°; C5-C6-C7-C8 -52°; C6-C7-C8-C9 98°", "energy_above_the_lowest_kj_per_mol": 2.4}
{"conformer": "3", "shape": "C1-C2-C4-C5 165°; C5-C6-C7-C8 -51°; C6-C7-C8-C9 97°", "energy_above_the_lowest_kj_per_mol": 3.0}
{"conformer": "4", "shape": "C1-C2-C4-C5 -60°; C5-C6-C7-C8 68°; C6-C7-C8-C9 -104°", "energy_above_the_lowest_kj_per_mol": 6.0}

**CC(C)[C@H]1C[C@@H](Cc2ccccc2)OC1=O**

{"conformer": "1", "shape": "C1-C2-C4-C5 64°; C5-C6-C7-C8 54°; C6-C7-C8-C9 -103°", "energy_above_the_lowest_kj_per_mol": 0.0}
{"conformer": "2", "shape": "C1-C2-C4-C5 -58°; C5-C6-C7-C8 -65°; C6-C7-C8-C9 -76°", "energy_above_the_lowest_kj_per_mol": 2.9}
{"conformer": "3", "shape": "C1-C2-C4-C5 165°; C5-C6-C7-C8 54°; C6-C7-C8-C9 -103°", "energy_above_the_lowest_kj_per_mol": 3.0}
{"conformer": "4", "shape": "C1-C2-C4-C5 50°; C5-C6-C7-C8 51°; C6-C7-C8-C9 -104°", "energy_above_the_lowest_kj_per_mol": 4.6}
{"conformer": "5", "shape": "C1-C2-C4-C5 50°; C5-C6-C7-C8 -65°; C6-C7-C8-C9 -78°", "energy_above_the_lowest_kj_per_mol": 4.8}

**CC(C)[C@H]1C[C@H](Cl)OC1=O**

{"conformer": "1", "shape": "C1-C2-C4-C5 -58°", "energy_above_the_lowest_kj_per_mol": 0.0}
{"conformer": "2", "shape": "C1-C2-C4-C5 167°", "energy_above_the_lowest_kj_per_mol": 3.1}
{"conformer": "3", "shape": "C1-C2-C4-C5 70°", "energy_above_the_lowest_kj_per_mol": 9.9}
{"conformer": "4", "shape": "C1-C2-C4-C5 -60°", "energy_above_the_lowest_kj_per_mol": 11.5}
{"conformer": "5", "shape": "C1-C2-C4-C5 -169°", "energy_above_the_lowest_kj_per_mol": 13.6}

**CC(C)[C@H]1C[C@H](N(C)C)C(=O)O1**

{"conformer": "1", "shape": "C1-C2-C4-C5 63°; C5-C6-N7-C8 172°", "energy_above_the_lowest_kj_per_mol": 0.0}
{"conformer": "2", "shape": "C1-C2-C4-C5 -175°; C5-C6-N7-C8 -166°", "energy_above_the_lowest_kj_per_mol": 0.7}
{"conformer": "3", "shape": "C1-C2-C4-C5 64°; C5-C6-N7-C8 -63°", "energy_above_the_lowest_kj_per_mol": 2.9}
{"conformer": "4", "shape": "C1-C2-C4-C5 66°; C5-C6-N7-C8 73°", "energy_above_the_lowest_kj_per_mol": 3.9}
{"conformer": "5", "shape": "C1-C2-C4-C5 176°; C5-C6-N7-C8 73°", "energy_above_the_lowest_kj_per_mol": 4.5}

**CC(C)[C@H]1C[C@@H](N(C)C)C(=O)O1**

{"conformer": "1", "shape": "C1-C2-C4-C5 -176°; C5-C6-N7-C8 71°", "energy_above_the_lowest_kj_per_mol": 0.0}
{"conformer": "2", "shape": "C1-C2-C4-C5 -60°; C5-C6-N7-C8 -163°", "energy_above_the_lowest_kj_per_mol": 2.5}
{"conformer": "3", "shape": "C1-C2-C4-C5 -61°; C5-C6-N7-C8 71°", "energy_above_the_lowest_kj_per_mol": 3.3}
{"conformer": "4", "shape": "C1-C2-C4-C5 64°; C5-C6-N7-C8 -54°", "energy_above_the_lowest_kj_per_mol": 4.6}
{"conformer": "5", "shape": "C1-C2-C4-C5 174°; C5-C6-N7-C8 -54°", "energy_above_the_lowest_kj_per_mol": 5.2}